Proton affinities, calculated (isolated molecules, 298.15 K, ±2 kJ/mol)

**C=C(C=CC1CCC1)C(=O)OC**

ion formed: atom | proton affinity (kJ/mol)
- C=C(C=CC1CCC1)C(=[OH+])OC: O | 859.1
- C=C(C=CC1CCC1)C(=O)[OH+]C: O | 777.3

**C=C(C=CC=O)C1CO1**

- C=C(C=CC=O)C1C[OH+]1: O | 849.8
- C=C(C=CC=[OH+])C1CO1: O | 845.9

**C=C(C=CC=O)[N+](=O)[O-]**

- C=C(C=CC=[OH+])[N+](=O)[O-]: O | 806.8

**C=C(C=CCCO)C1CO1**

- C=C(C=CCCO)C1C[OH+]1: O | 890.8
- C=C(C=CCC[OH2+])C1CO1: O | 854.3

**C=C(C=CCCO)OC**

- C=C(C=CCC[OH2+])OC: O | 867.8
- C=C(C=CCCO)[OH+]C: O | 862.8

**C=C(C=CCCO)c1ccc(C(F)(F)F)cc1**

- C=C(C=CCC[OH2+])c1ccc(C(F)(F)F)cc1: O | 819.7